## Calculated geometry and vibrations (isolated molecules, Å, at the energy minimum)

### C#CCSSCCC, C6H10S2

Harmonic vibrations (cm^-1): 27, 58, 80, 101, 172, 196, 243, 254, 268, 319, 384, 466, 524, 645, 651, 704, 721, 745, 858, 873, 919, 966, 1060, 1080, 1120, 1203, 1251, 1256, 1267, 1330, 1375, 1416, 1450, 1468, 1500, 1508, 1514, 2174, 3034, 3040, 3047, 3057, 3083, 3108, 3117, 3117, 3121, 3464
Zero-point energy: 90.5 kcal/mol
Entropy at 298.15 K (vibrations below 60 cm^-1 counted as 60): 431.1 J/(mol K)
Rotational constants (GHz): 1.708, 0.974, 0.739

18
C#CCSSCCC
H -1.9337 0.5730 1.8530
C -1.1527 -0.3478 0.0855
C 2.1642 -0.9622 -1.1863
H -1.8270 2.9228 0.9959
H -0.5163 -0.1179 -0.7670
H 2.0732 -2.8822 -0.3290
H -2.1361 -0.6356 -0.2946
C 2.0247 -0.2136 -2.1207
S -0.5396 -1.8707 0.8650
C 2.3343 -1.8620 -0.0559
H -0.2818 1.0230 1.4724
S 1.3559 -1.4013 1.4140
H 3.3703 -1.8512 0.2855
H -1.0784 2.3558 -0.4944
C -1.2619 0.8317 1.0334
H 1.9066 0.4430 -2.9462
H -2.7443 1.9170 -0.1227
C -1.7575 2.0783 0.3122

### C#CCSSCN, C4H7NS2

Harmonic vibrations (cm^-1): 25, 64, 116, 169, 197, 249, 318, 357, 400, 467, 525, 630, 650, 655, 703, 852, 868, 873, 965, 1137, 1149, 1202, 1256, 1302, 1391, 1450, 1480, 1672, 2174, 3057, 3072, 3118, 3153, 3460, 3502, 3590
Zero-point energy: 66.1 kcal/mol
Entropy at 298.15 K (vibrations below 60 cm^-1 counted as 60): 397.2 J/(mol K)
Rotational constants (GHz): 2.199, 1.422, 1.063

14
C#CCSSCN
C -1.4101 -1.0713 -0.7630
C -2.0738 0.1856 -0.4528
H -2.7575 0.4630 -1.2562
H 1.7816 0.7819 -0.8671
C 1.4037 0.1911 1.0221
N 2.2815 0.6842 0.0075
H 1.9344 0.0749 1.9665
H -2.6415 0.1112 0.4723
C -0.8496 -2.1050 -1.0279
H 2.6464 1.5947 0.2535
S -0.9289 1.5989 -0.2997
H -0.3556 -3.0148 -1.2635
S -0.0270 1.2743 1.4865
H 0.9962 -0.7687 0.7218

### C#CCSSCOC, C5H8OS2

Harmonic vibrations (cm^-1): 39, 60, 88, 126, 158, 204, 217, 249, 320, 385, 463, 479, 528, 645, 651, 691, 700, 884, 925, 969, 974, 1134, 1187, 1200, 1216, 1258, 1307, 1334, 1458, 1464, 1481, 1498, 1520, 2176, 2999, 3010, 3060, 3082, 3123, 3139, 3151, 3466
Zero-point energy: 75.8 kcal/mol
Entropy at 298.15 K (vibrations below 60 cm^-1 counted as 60): 423.0 J/(mol K)
Rotational constants (GHz): 1.740, 1.151, 0.886

16
C#CCSSCOC
H -1.7443 -2.2283 -0.3403
C -0.0476 2.1745 0.7964
H 1.7460 -1.9875 -0.8987
H 0.3794 1.2427 -1.0414
H 0.4780 -2.8358 0.0429
C 0.8281 -1.8665 -0.3315
S 2.2222 0.6726 0.3889
S 1.2060 -0.9013 1.1661
O -0.1070 -1.2783 -1.1838
C -0.8330 2.4891 1.6545
H -1.4407 -0.5732 0.2442
H 1.4189 2.6200 -0.6453
C -1.4101 -1.2278 -0.6286
C 0.8895 1.7604 -0.2323
H -2.0649 -0.8373 -1.4011
H -1.5204 2.7765 2.4101

### C#CCSSCS, C4H6S3

Harmonic vibrations (cm^-1): 29, 54, 121, 143, 181, 222, 248, 283, 318, 468, 527, 647, 656, 702, 707, 755, 791, 875, 968, 981, 1161, 1200, 1228, 1258, 1454, 1457, 2175, 2703, 3061, 3092, 3119, 3168, 3461
Zero-point energy: 54.6 kcal/mol
Entropy at 298.15 K (vibrations below 60 cm^-1 counted as 60): 410.4 J/(mol K)
Rotational constants (GHz): 2.140, 0.932, 0.697

13
C#CCSSCS
S -0.6514 -0.6170 1.6462
H 0.7207 0.3057 -2.9490
H 1.0827 -0.8723 -0.0106
S -0.2089 1.3646 1.6037
C -0.9028 1.8920 -0.0008
C -0.2628 1.2757 -1.1514
H 1.6704 -1.2727 1.6223
H -0.7660 2.9737 -0.0191
C 0.2591 0.7550 -2.1050
H -1.9698 1.6806 0.0028
C 0.8419 -1.3645 0.9252
S 0.5556 -3.1268 0.6969
H -0.3688 -2.9940 -0.2613

### C#CCSSC[SiH3], C4H8S2Si

Harmonic vibrations (cm^-1): 23, 49, 88, 126, 147, 174, 215, 258, 319, 466, 521, 522, 556, 647, 655, 704, 740, 785, 834, 874, 938, 961, 967, 968, 1094, 1150, 1202, 1258, 1438, 1452, 2174, 2256, 2263, 2268, 3058, 3059, 3117, 3126, 3461
Zero-point energy: 64.2 kcal/mol
Entropy at 298.15 K (vibrations below 60 cm^-1 counted as 60): 424.9 J/(mol K)
Rotational constants (GHz): 2.101, 0.900, 0.677

15
C#CCSSC[SiH3]
H 0.3238 -1.3594 -3.0257
C 0.1239 -1.6996 -2.0399
C -0.1025 -2.0938 -0.9236
H -0.4787 3.4983 1.3529
Si -0.2028 2.7697 0.1007
H 1.5969 1.2707 0.9131
H -1.4551 -2.5411 0.6215
S 0.4675 -1.6391 1.7362
S -0.4213 0.1843 1.6338
H 0.7123 0.5499 -0.4470
H 0.7207 3.5621 -0.7337
C -0.3864 -2.5715 0.4208
H -1.4658 2.5526 -0.6270
H -0.0426 -3.5998 0.5408
C 0.6101 1.1167 0.4770

### C#CCSSCc1ccc(C#N)cc1, C11H9NS2

Harmonic vibrations (cm^-1): 19, 33, 58, 68, 113, 126, 143, 162, 204, 236, 304, 316, 341, 408, 416, 424, 485, 539, 547, 561, 651, 654, 666, 669, 722, 747, 751, 839, 853, 857, 892, 899, 966, 974, 988, 1041, 1120, 1158, 1171, 1199, 1220, 1231, 1248, 1264, 1320, 1348, 1443, 1469, 1470, 1547, 1611, 1658, 2176, 2281, 3060, 3074, 3128, 3132, 3185, 3196, 3211, 3214, 3461
Zero-point energy: 104.7 kcal/mol
Entropy at 298.15 K (vibrations below 60 cm^-1 counted as 60): 504.3 J/(mol K)
Rotational constants (GHz): 0.746, 0.397, 0.290

23
C#CCSSCc1ccc(C#N)cc1
C -1.1358 -3.7279 1.4282
H -2.3390 1.8283 -1.2913
H -1.3313 -4.3839 2.2399
C 1.6849 0.9755 1.1807
C 2.7198 0.7726 2.1527
C 2.0188 1.1363 -0.1676
C -0.6462 1.2135 0.6352
C 1.0154 1.3243 -1.1029
C -0.8936 -2.9916 0.5057
C -0.6545 -2.0859 -0.6053
H -1.6819 1.2362 0.9433
S -2.2641 -1.3437 -1.0791
N 3.5569 0.6085 2.9360
H 1.2698 1.4295 -2.1492
H -0.2554 -2.6156 -1.4673
H 0.1011 0.8924 2.6259
C -0.3257 1.3620 -0.7133
H -1.1279 2.1583 -2.5413
C 0.3503 1.0171 1.5824
S -1.7400 -0.1035 -2.5930
C -1.4089 1.4805 -1.7343
H 3.0559 1.1089 -0.4680
H 0.0315 -1.2920 -0.3174